Computed bonds broken and formed (isolated molecules, 298.15 K, bond dissociation enthalpies in kJ/mol, machine-learned potential, ±2 kJ/mol)

COC(=O)C1CC(C(C)(C)C)CO1 + water (O) -> methanol (CO) + CC(C)(C)C1COC(C(=O)O)C1
Broken: C-O in COC(=O)C1CC(C(C)(C)C)CO1 366.5, O-H in water (O) 496.4
Formed: C-O in methanol (CO) 384.1, O-H in CC(C)(C)C1COC(C(=O)O)C1 463.4
ΔH = 862.9 - 847.5 = 15.4 kJ/mol

CC(=O)Oc1cnn[nH]1 + hydrogen chloride (Cl) -> CC(=O)Oc1[nH]nnc1Cl + hydrogen ([H][H])
Broken: C-H in CC(=O)Oc1cnn[nH]1 504.2, Cl-H in hydrogen chloride (Cl) 431.1
Formed: C-Cl in CC(=O)Oc1[nH]nnc1Cl 421.3, H-H in hydrogen ([H][H]) 435.4
ΔH = 935.3 - 856.7 = 78.6 kJ/mol

COc1cc(S(C)(=O)=O)on1 + ammonia (N) -> CS(N)(=O)=O + COc1ccon1
Broken: S-C in COc1cc(S(C)(=O)=O)on1 342.6, N-H in ammonia (N) 448.6
Formed: S-N in CS(N)(=O)=O 328.2, C-H in COc1ccon1 494.9
ΔH = 791.2 - 823.1 = -31.9 kJ/mol